Bond strengths, computed (gas phase, 298.15 K, ±0.019 eV):

CCCOCC

{"bond": "C-C", "radicals_formed": "methyl radical, [CH3] + [CH2]COCC", "bond_dissociation_enthalpy_ev": 3.921}
{"bond": "C-C", "radicals_formed": "ethyl radical, [CH2]C + [CH2]OCC", "bond_dissociation_enthalpy_ev": 3.734}
{"bond": "C-O", "radicals_formed": "[CH2]CC + CC[O]", "bond_dissociation_enthalpy_ev": 3.736}
{"bond": "C-O", "radicals_formed": "CCC[O] + ethyl radical, [CH2]C", "bond_dissociation_enthalpy_ev": 3.719}
{"bond": "C-C", "radicals_formed": "[CH2]OCCC + methyl radical, [CH3]", "bond_dissociation_enthalpy_ev": 3.780}
{"bond": "C-H", "radicals_formed": "[CH2]CCOCC + hydrogen atom, [H]", "bond_dissociation_enthalpy_ev": 4.404}
{"bond": "C-H", "radicals_formed": "C[CH]COCC + hydrogen atom, [H]", "bond_dissociation_enthalpy_ev": 4.331}
{"bond": "C-H", "radicals_formed": "CC[CH]OCC + hydrogen atom, [H]", "bond_dissociation_enthalpy_ev": 4.132}
{"bond": "C-H", "radicals_formed": "C[CH]OCCC + hydrogen atom, [H]", "bond_dissociation_enthalpy_ev": 4.117}
{"bond": "C-H", "radicals_formed": "[CH2]COCCC + hydrogen atom, [H]", "bond_dissociation_enthalpy_ev": 4.447}

CCCOCC#N

{"bond": "C-C", "radicals_formed": "methyl radical, [CH3] + [CH2]COCC#N", "bond_dissociation_enthalpy_ev": 3.937}
{"bond": "C-C", "radicals_formed": "ethyl radical, [CH2]C + [CH2]OCC#N", "bond_dissociation_enthalpy_ev": 3.829}
{"bond": "C-O", "radicals_formed": "[CH2]CC + N#CC[O]", "bond_dissociation_enthalpy_ev": 3.859}
{"bond": "C-O", "radicals_formed": "CCC[O] + [CH2]C#N", "bond_dissociation_enthalpy_ev": 3.274}
{"bond": "C-C", "radicals_formed": "[CH2]OCCC + [C]#N", "bond_dissociation_enthalpy_ev": 4.940}
{"bond": "C-H", "radicals_formed": "[CH2]CCOCC#N + hydrogen atom, [H]", "bond_dissociation_enthalpy_ev": 4.410}
{"bond": "C-H", "radicals_formed": "C[CH]COCC#N + hydrogen atom, [H]", "bond_dissociation_enthalpy_ev": 4.333}
{"bond": "C-H", "radicals_formed": "CC[CH]OCC#N + hydrogen atom, [H]", "bond_dissociation_enthalpy_ev": 4.195}
{"bond": "C-H", "radicals_formed": "CCCO[CH]C#N + hydrogen atom, [H]", "bond_dissociation_enthalpy_ev": 3.806}